**Bond lengths and angles of COC(=O)c1cccc(CCNC(C)=O)c1, computed (isolated molecules, atoms numbered as in the SMILES, hydrogens last)**

{"bond": "C1-O2", "length_angstrom": 1.431}
{"bond": "O2-C3", "length_angstrom": 1.341}
{"bond": "C3=O4", "length_angstrom": 1.208}
{"bond": "C3-C5", "length_angstrom": 1.486}
{"bond": "C5:C6", "length_angstrom": 1.394}
{"bond": "C6:C7", "length_angstrom": 1.389}
{"bond": "C7:C8", "length_angstrom": 1.391}
{"bond": "C8:C9", "length_angstrom": 1.396}
{"bond": "C9-C10", "length_angstrom": 1.501}
{"bond": "C10-C11", "length_angstrom": 1.536}
{"bond": "C11-N12", "length_angstrom": 1.449}
{"bond": "N12-C13", "length_angstrom": 1.363}
{"bond": "C13-C14", "length_angstrom": 1.508}
{"bond": "C13=O15", "length_angstrom": 1.219}
{"bond": "C9:C16", "length_angstrom": 1.393}
{"bond": "C16:C5", "length_angstrom": 1.393}

{"angle": "C1-O2-C3", "value_degrees": 114.3}
{"angle": "O2-C3-O4", "value_degrees": 123.2}
{"angle": "O2-C3-C5", "value_degrees": 112.6}
{"angle": "O4-C3-C5", "value_degrees": 124.2}
{"angle": "C3-C5-C6", "value_degrees": 122.3}
{"angle": "C3-C5-C16", "value_degrees": 117.5}
{"angle": "C6-C5-C16", "value_degrees": 120.2}
{"angle": "C5-C6-C7", "value_degrees": 119.2}
{"angle": "C6-C7-C8", "value_degrees": 120.3}
{"angle": "C7-C8-C9", "value_degrees": 121.0}
{"angle": "C8-C9-C10", "value_degrees": 121.6}
{"angle": "C8-C9-C16", "value_degrees": 118.3}
{"angle": "C10-C9-C16", "value_degrees": 120.0}
{"angle": "C9-C10-C11", "value_degrees": 111.6}